Calculated isomers (isolated molecules, 298.15 K)

C2H2N2OS (±1.2 kJ/mol)

isomer: ΔH relative to the lowest isomer listed (kJ/mol)
Sc1nnco1: 107.6
Oc1cnns1: 130.1
Oc1csnn1: 98.4
Oc1ncsn1: 0.0
Oc1nncs1: 80.4

C13H13FO2 (±3 kJ/mol)

O=C(CCC(=O)C1CC1)c1ccc(F)cc1: 79.3
CC(=O)[C@@H]1CC[C@H](c2ccc(F)cc2)C1=O: 0.0
C=CCC(=O)CCC(=O)c1ccc(F)cc1: 67.6
C=C(C)C(=O)CCC(=O)c1ccc(F)cc1: 50.6
COc1ccc2cc(CO)c(F)c(C)c2c1: 25.9

C10H12O2S (±1 kJ/mol)

CO[C@@H]1CC[C@H](c2cccs2)C1=O: 0.0
CO[C@@H]1CC[C@@H](c2cccs2)C1=O: 3.0

C8H15NO2 (±0.9 kJ/mol)

CC(C)[C@@H](O)[C@H](O)CCC#N: 0.0
CC(C)[C@@H](O)[C@@H](O)CCC#N: 1.0

C9H12O3 (±0.9 kJ/mol)

C#C[C@@H]1CCC[C@H](C(=O)OC)O1: 2.7
C#C[C@@H]1CCC[C@@H](C(=O)OC)O1: 0.0

C9H14O2 (±0.9 kJ/mol)

C=C[C@@H]1CCC[C@@H]1C(=O)OC: 5.3
C=C[C@@H]1CCC[C@H]1C(=O)OC: 0.0

C14H23N3 (±1.1 kJ/mol)

CC(C)(C)[C@H]1CC[C@H](/N=C\n2cccn2)CC1: 24.9
CC(C)(C)[C@H]1CC[C@@H](/N=C\n2cccn2)CC1: 28.6
CC(C)(C)[C@H]1CC[C@H](/N=C/n2cccn2)CC1: 0.0

C8H17NO (±0.8 kJ/mol)

CCO[C@@H]1CC[C@H](CN)C1: 0.0
CCO[C@@H]1CC[C@@H](CN)C1: 1.3